## Isomers of C14H21F3N6O, calculated (gas phase, 298.15 K, ±0.015 eV)

isomer	relative enthalpy (eV)
C[C@H]1C[C@H](OC(F)(F)F)C[C@]2(/N=N/c3cc[nH]n3)CCCN[C@@H]2N1	0.000
C[C@H]1C[C@@H](OC(F)(F)F)C[C@]2(/N=N/c3cc[nH]n3)CCCN[C@H]2N1	0.032